**Enthalpies of homolysis of CC(=O)NN1CC([N+](=O)[O-])CC1=O (computed, isolated molecules, 298.15 K, machine-learned potential, ±0.6 kcal/mol)**

| bond | radicals formed | enthalpy of homolysis (kcal/mol) |
| --- | --- | --- |
| C-H | [CH2]C(=O)NN1CC([N+](=O)[O-])CC1=O + hydrogen atom ([H]) | 98.8 |
| C-H | CC(=O)NN1CC([N+](=O)[O-])[CH]C1=O + hydrogen atom ([H]) | 97.7 |
| C-H | CC(=O)NN1C[C]([N+](=O)[O-])CC1=O + hydrogen atom ([H]) | 94.7 |
| C-H | CC(=O)NN1[CH]C([N+](=O)[O-])CC1=O + hydrogen atom ([H]) | 94.0 |
| N-H | CC(=O)[N]N1CC([N+](=O)[O-])CC1=O + hydrogen atom ([H]) | 92.5 |
| C-C | methyl radical ([CH3]) + O=[C]NN1CC([N+](=O)[O-])CC1=O | 91.2 |
| N-N | CC([NH])=O + O=C1CC([N+](=O)[O-])C[N]1 | 82.8 |
| C-N | acetyl radical (C[C]=O) + [NH]N1CC([N+](=O)[O-])CC1=O | 77.0 |
| C-N | CC(=O)NN1C[CH]CC1=O + O=[N+][O-] | 59.0 |